## Tautomeric equilibria (computed, gas phase, 298.15 K, ±0.03 eV)

tautomer A	tautomer B	ΔH (A to B) (eV)	ΔG (A to B) (eV)	B at equilibrium (%)
C=C(O)OCNCC(C)(C)C	CC(=O)OCNCC(C)(C)C	-1.176	-1.190	>99
CN(CC(=N)O)C(O)=Cc1ccccc1	CN(CC(N)=O)C(=O)Cc1ccccc1	-1.414	-1.440	>99
CN(CC(=N)O)C(=O)Cc1ccccc1	CN(CC(N)=O)C(=O)Cc1ccccc1	-0.497	-0.520	>99
CN(CC(N)=O)C(O)=Cc1ccccc1	CN(CC(N)=O)C(=O)Cc1ccccc1	-0.897	-0.904	>99
CN(C=C(N)O)C(=O)Cc1ccccc1	CN(CC(N)=O)C(=O)Cc1ccccc1	-0.908	-0.928	>99
CS(=O)(=O)c1cccc(C(O)=NCCN)c1	CS(=O)(=O)c1cccc(C(=O)NCCN)c1	-0.429	-0.470	>99